Computed proton affinities (isolated molecules, 298.15 K, from a machine-learned potential, ±1.9 kJ/mol)

**CONC(O)C(=O)O**

ion formed	atom	proton affinity (kJ/mol)
CO[NH2+]C(O)C(=O)O	N	863.3
CONC(O)C(O)=[OH+]	O	823.1
C[OH+]NC(O)C(=O)O	O	820.7
CONC([OH2+])C(=O)O	O	793.9
CONC(O)C(=O)[OH2+]	O	738.4

**CP(C)C(N)C(=O)O**

ion formed	atom	proton affinity (kJ/mol)
C[PH+](C)C(N)C(=O)O	P	941.4
CP(C)C([NH3+])C(=O)O	N	912.9
CP(C)C(N)C(O)=[OH+]	O	857.2

**CS(=O)C(NS)C(=O)O**

ion formed	atom	proton affinity (kJ/mol)
CS(=[OH+])C(NS)C(=O)O	O	872.8
CS(=O)C([NH2+]S)C(=O)O	N	861.1
CS(=O)C(N[SH2+])C(=O)O	S	777.4

**CSC(N)C(=O)O**

ion formed	atom	proton affinity (kJ/mol)
CSC([NH3+])C(=O)O	N	889.4
CSC(N)C(O)=[OH+]	O	836.4